## Computed geometry (isolated molecules, Å, at the energy minimum)

25
C9H15Br
H -1.919 -0.415 -2.366
Br -0.457 -0.678 2.699
H 2.534 -0.971 1.939
C -1.071 1.395 -0.667
H -1.124 -2.672 -2.893
H -2.148 3.123 -0.118
C 0.557 -0.347 0.041
H -0.185 -0.353 -2.601
C -0.825 -0.080 -0.561
C -0.923 -2.259 -1.906
C 0.764 0.223 1.434
H 2.535 2.069 2.363
H -1.674 -2.651 -1.219
C -2.011 2.058 0.006
H -2.666 1.546 0.698
H 1.318 0.111 -0.602
H 0.048 -2.634 -1.586
C 2.151 0.043 1.937
C 2.912 1.055 2.349
H 3.925 0.894 2.688
H 0.762 -1.418 0.069
H -1.579 -0.508 0.104
H 0.463 1.267 1.482
C -0.967 -0.737 -1.939
H -0.422 1.939 -1.350

Structure: C=C[C@@H](CC)C[C@@H](Br)C=C

20
C7H10O2S
C 0.302 1.856 1.847
O -0.340 -0.604 -0.928
C -1.671 -0.921 0.947
C -0.698 1.309 1.454
C -1.881 0.598 0.968
H -1.587 -1.318 1.955
H 1.122 -1.781 -1.815
H -2.536 -1.390 0.472
H 2.798 0.037 -1.889
H 0.497 -0.373 -2.736
C -0.442 -1.334 0.179
H 2.233 -0.219 -0.235
H -2.122 0.956 -0.032
O 1.582 1.499 -1.201
S 0.572 -2.514 0.661
H -2.729 0.830 1.611
C 1.939 0.133 -1.226
H 0.963 1.624 -0.475
C 0.825 -0.735 -1.765
H 1.174 2.345 2.207

Structure: C#CCCC(=S)OCCO

28
C12H11ClO4
C 2.447 -1.637 -0.230
C 1.318 -3.729 0.061
C -2.979 1.910 -0.327
C -4.273 2.351 -0.933
C 1.936 0.355 1.219
C 0.799 -1.885 1.496
H -0.132 -3.825 1.633
O -1.946 2.391 -1.103
H 3.165 -1.024 -0.760
H -4.340 1.980 -1.954
O -2.843 1.255 0.661
O 0.074 2.764 -1.774
C 1.345 1.256 0.158
C 2.249 -2.955 -0.620
H 1.452 0.553 2.176
C -0.634 2.146 -0.868
H 1.031 2.539 -1.549
C -0.087 1.386 0.125
H 2.996 0.587 1.299
O 2.098 1.811 -0.660
H -5.094 1.971 -0.336
H 0.232 -1.475 2.322
H -4.304 3.437 -0.975
C 0.587 -3.207 1.117
H -0.702 0.888 0.847
Cl 1.067 -5.375 -0.417
H 2.808 -3.382 -1.440
C 1.729 -1.090 0.833

Structure: CC(=O)O/C(O)=C/C(=O)Cc1ccc(Cl)cc1

21
C7H10O3S
C 2.857 0.707 0.206
C -1.607 -0.127 0.711
C 0.614 -0.724 -0.190
H -0.711 -2.222 -0.954
C -0.127 -0.284 1.059
O 0.364 -0.067 2.141
H 3.409 -0.209 0.001
H -0.163 -1.087 -2.188
H -1.955 1.328 2.346
H -2.117 -0.946 1.233
C -0.480 -1.174 -1.151
H 2.503 0.734 1.236
C -2.159 1.161 1.277
H -1.582 0.698 -1.266
S 1.448 0.760 -0.900
H 1.391 -1.458 0.018
C -1.682 -0.284 -0.803
H 3.470 1.576 -0.016
O -2.769 1.963 0.618
H -2.626 -0.705 -1.136
O 1.923 0.360 -2.242

Structure: C[S@@](=O)[C@@H]1CC[C@H](C=O)C1=O